# Bonds broken and formed (calculated, isolated molecules, 298.15 K, bond dissociation enthalpies in kJ/mol, machine-learned potential, ±2 kJ/mol)

CNC(=O)CO[N+](=O)[O-] + C (methane) → CCNC(=O)CO[N+](=O)[O-] + [H][H] (hydrogen); broken C-H in CNC(=O)CO[N+](=O)[O-] 395.0, C-H in C (methane) 438.0; formed C-C in CCNC(=O)CO[N+](=O)[O-] 353.2, H-H in [H][H] (hydrogen) 435.4; ΔH 833.0 - 788.6 = 44.4 kJ/mol